# Conformers (computed, gas phase, atoms numbered as in the SMILES, hydrogens last, machine-learned potential, ±0.1 kcal/mol)

## C(=N/[C@@H]1CCCNC1)/[C@H]1C[C@H]2SCCC[C@@H]2CS1

{"conformer": "1", "shape": "C1-N2-C3-C4 -98°; N2-C1-C9-C10 149°", "relative_energy_kcal_per_mol": 0.00}
{"conformer": "2", "shape": "C1-N2-C3-C4 -107°; N2-C1-C9-C10 154°", "relative_energy_kcal_per_mol": 0.70}
{"conformer": "3", "shape": "C1-N2-C3-C4 -152°; N2-C1-C9-C10 127°", "relative_energy_kcal_per_mol": 0.76}
{"conformer": "4", "shape": "C1-N2-C3-C4 -124°; N2-C1-C9-C10 83°", "relative_energy_kcal_per_mol": 0.89}
{"conformer": "5", "shape": "C1-N2-C3-C4 -152°; N2-C1-C9-C10 121°", "relative_energy_kcal_per_mol": 1.57}

## O=S(=O)(O)C[C@@H]1CO1

{"conformer": "1", "shape": "O1-S2-O4-H9 57°; O1-S2-C5-C6 -57°; S2-C5-C6-C7 42°; hydrogen bond O4-H···O8 1.84 Å", "relative_energy_kcal_per_mol": 0.00}
{"conformer": "2", "shape": "O1-S2-O4-H9 168°; O1-S2-C5-C6 179°; S2-C5-C6-C7 126°; hydrogen bond O4-H···O8 1.93 Å", "relative_energy_kcal_per_mol": 0.76}
{"conformer": "3", "shape": "O1-S2-O4-H9 8°; O1-S2-C5-C6 73°; S2-C5-C6-C7 -86°", "relative_energy_kcal_per_mol": 3.16}
{"conformer": "4", "shape": "O1-S2-O4-H9 -139°; O1-S2-C5-C6 -48°; S2-C5-C6-C7 -93°", "relative_energy_kcal_per_mol": 3.20}
{"conformer": "5", "shape": "O1-S2-O4-H9 -141°; O1-S2-C5-C6 68°; S2-C5-C6-C7 -87°", "relative_energy_kcal_per_mol": 3.21}

## O=CCC(=O)[C@@H](O)CCO

{"conformer": "1", "shape": "O1-C2-C3-C4 -155°; C2-C3-C4-O5 -53°; C3-C4-C6-O7 178°; C4-C6-O7-H15 -4°; C4-C6-C8-C9 -58°; hydrogen bond O7-H···O5 1.98 Å", "relative_energy_kcal_per_mol": 0.00}
{"conformer": "2", "shape": "O1-C2-C3-C4 131°; C2-C3-C4-O5 -1°; C3-C4-C6-O7 178°; C4-C6-O7-H15 -5°; C4-C6-C8-C9 -62°; hydrogen bond O7-H···O5 1.98 Å", "relative_energy_kcal_per_mol": 0.89}
{"conformer": "3", "shape": "O1-C2-C3-C4 -127°; C2-C3-C4-O5 -71°; C3-C4-C6-O7 176°; C4-C6-O7-H15 7°; C4-C6-C8-C9 -178°; hydrogen bond O7-H···O5 2.00 Å; hydrogen bond O10-H···O7 2.00 Å", "relative_energy_kcal_per_mol": 1.27}
{"conformer": "4", "shape": "O1-C2-C3-C4 12°; C2-C3-C4-O5 -116°; C3-C4-C6-O7 22°; C4-C6-O7-H15 172°; C4-C6-C8-C9 164°; hydrogen bond O7-H···O10 1.97 Å", "relative_energy_kcal_per_mol": 1.77}
{"conformer": "5", "shape": "O1-C2-C3-C4 7°; C2-C3-C4-O5 128°; C3-C4-C6-O7 -172°; C4-C6-O7-H15 -7°; C4-C6-C8-C9 -173°; hydrogen bond O7-H···O5 1.98 Å; hydrogen bond O10-H···O7 2.00 Å", "relative_energy_kcal_per_mol": 1.89}

## C[Si](C)(C)N[C@@H](Oc1ccccc1)C(=O)O

{"conformer": "1", "shape": "C1-Si2-N5-C6 -77°; Si2-N5-C6-O7 70°; N5-C6-O7-C8 -128°; C6-O7-C8-C9 151°; N5-C6-C14-O15 -24°", "relative_energy_kcal_per_mol": 0.00}
{"conformer": "2", "shape": "C1-Si2-N5-C6 -76°; Si2-N5-C6-O7 56°; N5-C6-O7-C8 59°; C6-O7-C8-C9 -170°; N5-C6-C14-O15 -4°", "relative_energy_kcal_per_mol": 0.55}
{"conformer": "3", "shape": "C1-Si2-N5-C6 61°; Si2-N5-C6-O7 156°; N5-C6-O7-C8 -75°; C6-O7-C8-C9 -1°; N5-C6-C14-O15 112°", "relative_energy_kcal_per_mol": 1.53}
{"conformer": "4", "shape": "C1-Si2-N5-C6 167°; Si2-N5-C6-O7 73°; N5-C6-O7-C8 -177°; C6-O7-C8-C9 78°; N5-C6-C14-O15 -53°", "relative_energy_kcal_per_mol": 1.59}
{"conformer": "5", "shape": "C1-Si2-N5-C6 171°; Si2-N5-C6-O7 76°; N5-C6-O7-C8 -155°; C6-O7-C8-C9 160°; N5-C6-C14-O15 88°", "relative_energy_kcal_per_mol": 1.87}

## CC(C)(C)[C@@]12C[C@@H](CN)C[C@@H]1[C@@H](S)CCN2

{"conformer": "1", "shape": "C1-C2-C5-C6 61°; C6-C7-C8-N9 -180°; C7-C8-N9-H31 60°; C11-C12-S13-H37 67°", "relative_energy_kcal_per_mol": 0.00}
{"conformer": "2", "shape": "C1-C2-C5-C6 61°; C6-C7-C8-N9 -178°; C7-C8-N9-H31 -67°; C11-C12-S13-H37 -62°", "relative_energy_kcal_per_mol": 0.45}
{"conformer": "3", "shape": "C1-C2-C5-C6 -61°; C6-C7-C8-N9 -178°; C7-C8-N9-H31 177°; C11-C12-S13-H37 66°", "relative_energy_kcal_per_mol": 0.76}
{"conformer": "4", "shape": "C1-C2-C5-C6 180°; C6-C7-C8-N9 -63°; C7-C8-N9-H31 -58°; C11-C12-S13-H37 -178°", "relative_energy_kcal_per_mol": 1.16}
{"conformer": "5", "shape": "C1-C2-C5-C6 177°; C6-C7-C8-N9 -63°; C7-C8-N9-H31 59°; C11-C12-S13-H37 66°", "relative_energy_kcal_per_mol": 1.47}

## CC(C)(C)[C@@]12C[C@@H](CN)C[C@@H]1[C@H](S)CCN2

{"conformer": "1", "shape": "C1-C2-C5-C6 -72°; C6-C7-C8-N9 -62°; C7-C8-N9-H31 58°; C11-C12-S13-H37 56°; C2 on C5 axial; C6 on C5 axial; C10 on C11 axial; S13 on C12 equatorial", "relative_energy_kcal_per_mol": 0.00}
{"conformer": "2", "shape": "C1-C2-C5-C6 166°; C6-C7-C8-N9 -179°; C7-C8-N9-H31 58°; C11-C12-S13-H37 58°; C2 on C5 axial; C6 on C5 axial; C10 on C11 axial; S13 on C12 equatorial", "relative_energy_kcal_per_mol": 0.26}
{"conformer": "3", "shape": "C1-C2-C5-C6 48°; C6-C7-C8-N9 57°; C7-C8-N9-H31 -81°; C11-C12-S13-H37 56°", "relative_energy_kcal_per_mol": 0.28}
{"conformer": "4", "shape": "C1-C2-C5-C6 -71°; C6-C7-C8-N9 -176°; C7-C8-N9-H31 -62°; C11-C12-S13-H37 59°; C2 on C5 axial; C6 on C5 axial; C10 on C11 axial; S13 on C12 equatorial", "relative_energy_kcal_per_mol": 0.40}
{"conformer": "5", "shape": "C1-C2-C5-C6 166°; C6-C7-C8-N9 60°; C7-C8-N9-H31 59°; C11-C12-S13-H37 172°; C2 on C5 axial; C6 on C5 equatorial; C10 on C11 axial; S13 on C12 equatorial", "relative_energy_kcal_per_mol": 0.85}